# Reaction enthalpies from bond strengths, computed (isolated molecules, 298.15 K, bond dissociation enthalpies in kJ/mol, machine-learned potential, ±2 kJ/mol)

COc1ccc(CP(C)(C)=O)cc1 + methane, C → COc1ccc(C)cc1 + trimethylphosphine oxide, CP(C)(C)=O; broken C-C in COc1ccc(CP(C)(C)=O)cc1 439.8, C-H in methane, C 438.0; formed C-C in COc1ccc(C)cc1 433.7, C-H in trimethylphosphine oxide, CP(C)(C)=O 430.9; ΔH 877.8 - 864.6 = 13.2 kJ/mol

CCC(=C=O)CCCO + hydrogen chloride, Cl → OCCCCl + CCC=C=O; broken C-C in CCC(=C=O)CCCO 375.3, Cl-H in hydrogen chloride, Cl 431.1; formed C-Cl in OCCCCl 359.0, C-H in CCC=C=O 422.6; ΔH 806.4 - 781.6 = 24.8 kJ/mol

COC(=O)CN(C=O)CCCl + water, O → methanol, CO + O=CN(CCCl)CC(=O)O; broken C-O in COC(=O)CN(C=O)CCCl 374.4, O-H in water, O 496.4; formed C-O in methanol, CO 384.1, O-H in O=CN(CCCl)CC(=O)O 463.2; ΔH 870.8 - 847.3 = 23.5 kJ/mol

O=C1CCC(C2CC2)CC1 + bromine, BrBr → O=C1CCC(Br)CC1 + bromocyclopropane, BrC1CC1; broken C-C in O=C1CCC(C2CC2)CC1 412.6, Br-Br in bromine, BrBr 192.5; formed C-Br in O=C1CCC(Br)CC1 300.9, C-Br in bromocyclopropane, BrC1CC1 324.3; ΔH 605.1 - 625.2 = -20.1 kJ/mol

COC(=O)c1cc(NC(C)=O)nc(Cl)n1 + chlorine, ClCl → hydrogen chloride, Cl + COC(=O)c1nc(Cl)nc(NC(C)=O)c1Cl; broken H-C in COC(=O)c1cc(NC(C)=O)nc(Cl)n1 490.4, Cl-Cl in chlorine, ClCl 242.0; formed H-Cl in hydrogen chloride, Cl 431.1, C-Cl in COC(=O)c1nc(Cl)nc(NC(C)=O)c1Cl 389.7; ΔH 732.4 - 820.8 = -88.4 kJ/mol